## Computed enthalpies of isomers (isolated molecules, 298.15 K)

### C12H22N2O (±0.011 eV)

isomer,enthalpy above the lowest of these (eV)
OCC[C@@H]1NC[C@H]2C[C@@H]3CCCC[C@@]32N1,0.000
OCC[C@@H]1NC[C@@H]2C[C@H]3CCCC[C@]32N1,0.165
OCC[C@@H]1NC[C@@H]2C[C@@H]3CCCC[C@@]23N1,0.248
OCC[C@@H]1NC[C@@H]2C[C@@H]3CCCC[C@]23N1,0.629

### C7H12O2S (±0.009 eV)

isomer,enthalpy above the lowest of these (eV)
CS[C@@H]1C[C@H](O)CCC1=O,0.000
CS[C@@H]1C[C@@H](O)CCC1=O,0.024

### C3H4N2O (±0.007 eV)

isomer,enthalpy above the lowest of these (eV)
N#C/C=N/CO,0.000
N#C/C=N\CO,0.055

### C14H20N2O2 (±0.03 eV)

isomer,enthalpy above the lowest of these (eV)
c1onc2c1C[C@@H]1CC[C@@H](N[C@H]3CCCCO3)[C@H]21,0.000
C=C[C@@H]1C[C@@H](OC)CC[C@H]1OCc1ccnnc1,0.724

### C5H7ClO3 (±0.008 eV)

isomer,enthalpy above the lowest of these (eV)
O=C(O)C/C(O)=C/CCl,0.000
O=C(O)C/C(O)=C\CCl,0.086

### C6H9NO2 (±0.018 eV)

isomer,enthalpy above the lowest of these (eV)
C=C(C)C(=O)CC(N)=O,0.000
C=CC(=O)CCC(N)=O,0.095
C=C[C@@H]1C[C@H](N)OC1=O,0.241
C=C[C@@H]1C[C@H](N)C(=O)O1,0.502
C=C/C=C(\O)C(=O)CN,1.066
C=CCC(=O)C(=O)CN,1.233

### C7H11NO2 (±0.009 eV)

isomer,enthalpy above the lowest of these (eV)
C=C(C)/C(O)=C/C(=O)CN,0.000
C=C(C)/C(O)=C\C(=O)CN,0.578

### C4H8N2O2 (±0.008 eV)

isomer,enthalpy above the lowest of these (eV)
CC(=O)NC/C=N/O,0.000
CC(=O)NC/C=N\O,0.043